Calculated electron affinities of radicals (isolated molecules, 298.15 K, from a machine-learned potential, ±0.5 kcal/mol):

{"radical": "[O]c1cc(O)[nH]n1", "anion": "[O-]c1cc(O)[nH]n1", "electron_affinity_kcal_per_mol": 45.0}
{"radical": "[O]c1cc(O)n[nH]1", "anion": "[O-]c1cc(O)n[nH]1", "electron_affinity_kcal_per_mol": 52.4}
{"radical": "OC1=CC(O)=N[N]1", "anion": "Oc1cc(O)[n-]n1", "electron_affinity_kcal_per_mol": 56.5}
{"radical": "[CH2]C(=O)OC(COC)Cc1ccncc1", "anion": "[CH2-]C(=O)OC(COC)Cc1ccncc1", "electron_affinity_kcal_per_mol": 50.1}
{"radical": "O=[N+]([O-])N1C=C[N]C=C1", "anion": "O=[N+]([O-])N1C=C[N-]C=C1", "electron_affinity_kcal_per_mol": 45.8}
{"radical": "[CH2]C(=O)c1cc2ccc(S)cc2o1", "anion": "[CH2-]C(=O)c1cc2ccc(S)cc2o1", "electron_affinity_kcal_per_mol": 55.1}
{"radical": "CC(=O)c1cc2ccc([S])cc2o1", "anion": "CC(=O)c1cc2ccc([S-])cc2o1", "electron_affinity_kcal_per_mol": 63.3}
{"radical": "[NH]C(=O)c1ccnc(Cl)n1", "anion": "[NH-]C(=O)c1ccnc(Cl)n1", "electron_affinity_kcal_per_mol": 80.4}